## Computed geometry and vibrations (gas phase, Å, at the energy minimum)

### C#CC[C@H](C)OC(=O)CCl, C7H9ClO2

19
C#CC[C@H](C)OC(=O)CCl C7H9ClO2
C 1.031 1.359 3.333
C 0.958 0.716 2.316
C 0.840 -0.040 1.073
C -0.438 0.318 0.317
C -1.696 -0.060 1.059
O -0.457 -0.438 -0.916
C 0.302 0.030 -1.910
O 0.943 1.047 -1.875
C 0.247 -0.885 -3.110
Cl 1.099 -2.405 -2.748
H 1.111 1.921 4.230
H 1.700 0.171 0.438
H 0.834 -1.110 1.285
H -0.425 1.378 0.066
H -2.575 0.209 0.479
H -1.729 0.464 2.012
H -1.714 -1.132 1.248
H -0.779 -1.135 -3.357
H 0.749 -0.408 -3.942

Harmonic vibrations (cm^-1): 25, 48, 65, 91, 140, 178, 220, 254, 303, 339, 375, 405, 464, 511, 622, 647, 662, 723, 817, 856, 893, 913, 961, 978, 1000, 1097, 1130, 1169, 1178, 1264, 1286, 1319, 1335, 1384, 1400, 1428, 1478, 1480, 1500, 1508, 1797, 2179, 3052, 3053, 3094, 3109, 3112, 3136, 3145, 3192, 3464
Zero-point energy: 387.4 kJ/mol
Entropy at 298.15 K (vibrations below 60 cm^-1 counted as 60): 444.7 J/(mol K)
Rotational constants (GHz): 2.147, 0.524, 0.517

### C#CC[C@H](C)OC(=O)CO, C7H10O3

20
C#CC[C@H](C)OC(=O)CO C7H10O3
C 0.864 -0.274 -3.798
C 0.925 -0.070 -2.612
C 0.961 0.172 -1.173
C -0.444 0.209 -0.576
C -1.277 1.358 -1.088
O -0.328 0.406 0.854
C -0.029 -0.670 1.582
O 0.162 -1.778 1.142
C 0.038 -0.354 3.055
O 0.412 -1.486 3.788
H 0.824 -0.458 -4.842
H 1.455 1.123 -0.968
H 1.532 -0.619 -0.687
H -0.934 -0.748 -0.747
H -1.382 1.281 -2.168
H -0.797 2.305 -0.849
H -2.266 1.343 -0.636
H -0.944 0.011 3.367
H 0.753 0.457 3.203
H 0.476 -2.209 3.152

Harmonic vibrations (cm^-1): 57, 62, 74, 106, 154, 168, 236, 278, 323, 338, 359, 389, 403, 467, 557, 597, 648, 663, 724, 862, 906, 922, 965, 981, 1046, 1092, 1130, 1134, 1177, 1260, 1263, 1271, 1319, 1325, 1382, 1399, 1428, 1478, 1482, 1500, 1504, 1507, 1785, 2179, 3038, 3052, 3054, 3076, 3095, 3110, 3137, 3147, 3462, 3755
Zero-point energy: 423.6 kJ/mol
Entropy at 298.15 K (vibrations below 60 cm^-1 counted as 60): 439.7 J/(mol K)
Rotational constants (GHz): 3.136, 0.622, 0.552